## Conformers (calculated, isolated molecules, atoms numbered as in the SMILES, hydrogens last, machine-learned potential, ±0.004 eV)

### O=C[C@H]1CCC[C@@H](S)N1

| conformer | shape | ΔE (eV) |
| --- | --- | --- |
| 1 | O1-C2-C3-C4 -137°; C6-C7-S8-H19 63°; C2 on C3 equatorial; S8 on C7 equatorial | 0.000 |
| 2 | O1-C2-C3-C4 12°; C6-C7-S8-H19 -180°; C2 on C3 equatorial; S8 on C7 equatorial | 0.052 |
| 3 | O1-C2-C3-C4 -137°; C6-C7-S8-H19 -166°; C2 on C3 equatorial; S8 on C7 equatorial | 0.068 |
| 4 | O1-C2-C3-C4 -137°; C6-C7-S8-H19 -85°; C2 on C3 equatorial; S8 on C7 equatorial | 0.075 |
| 5 | O1-C2-C3-C4 101°; C6-C7-S8-H19 -159°; C2 on C3 equatorial; S8 on C7 equatorial | 0.096 |

### C=CCc1ccc(CC(C)=O)s1

| conformer | shape | ΔE (eV) |
| --- | --- | --- |
| 1 | C1-C2-C3-C4 -120°; C2-C3-C4-C5 -126°; C6-C7-C8-C9 110°; C7-C8-C9-C10 -50° | 0.000 |
| 2 | C1-C2-C3-C4 4°; C2-C3-C4-C5 -96°; C6-C7-C8-C9 110°; C7-C8-C9-C10 -48° | 0.008 |
| 3 | C1-C2-C3-C4 121°; C2-C3-C4-C5 122°; C6-C7-C8-C9 62°; C7-C8-C9-C10 70° | 0.009 |
| 4 | C1-C2-C3-C4 4°; C2-C3-C4-C5 -94°; C6-C7-C8-C9 72°; C7-C8-C9-C10 62° | 0.015 |
| 5 | C1-C2-C3-C4 -117°; C2-C3-C4-C5 32°; C6-C7-C8-C9 71°; C7-C8-C9-C10 64° | 0.022 |

### CC(=O)NC/C=C\CC(C)(C)C

| conformer | shape | ΔE (eV) |
| --- | --- | --- |
| 1 | C1-C2-N4-C5 173°; C2-N4-C5-C6 -107°; N4-C5-C6-C7 95°; C6-C7-C8-C9 -123°; C7-C8-C9-C10 179° | 0.000 |
| 2 | C1-C2-N4-C5 177°; C2-N4-C5-C6 -111°; N4-C5-C6-C7 -114°; C6-C7-C8-C9 104°; C7-C8-C9-C10 58° | 0.013 |
| 3 | C1-C2-N4-C5 178°; C2-N4-C5-C6 -101°; N4-C5-C6-C7 -113°; C6-C7-C8-C9 104°; C7-C8-C9-C10 178° | 0.013 |
| 4 | C1-C2-N4-C5 -177°; C2-N4-C5-C6 -138°; N4-C5-C6-C7 -112°; C6-C7-C8-C9 107°; C7-C8-C9-C10 60° | 0.018 |
| 5 | C1-C2-N4-C5 -180°; C2-N4-C5-C6 -135°; N4-C5-C6-C7 -120°; C6-C7-C8-C9 -102°; C7-C8-C9-C10 -176° | 0.020 |

### O=C(O)c1c(/N=C\c2cnc[nH]2)cc(Cl)cc1C(F)(F)F

| conformer | shape | ΔE (eV) |
| --- | --- | --- |
| 1 | O1-C2-O3-H22 2°; O1-C2-C4-C5 63°; C4-C5-N6-C7 -106°; N6-C7-C8-C9 -146°; C16-C17-C18-F19 -140°; hydrogen bond N12-H···O1 2.06 Å | 0.000 |
| 2 | O1-C2-O3-H22 -2°; O1-C2-C4-C5 -61°; C4-C5-N6-C7 99°; N6-C7-C8-C9 169°; C16-C17-C18-F19 -98° | 0.008 |
| 3 | O1-C2-O3-H22 -2°; O1-C2-C4-C5 -62°; C4-C5-N6-C7 102°; N6-C7-C8-C9 159°; C16-C17-C18-F19 -100° | 0.010 |
| 4 | O1-C2-O3-H22 1°; O1-C2-C4-C5 -113°; C4-C5-N6-C7 -101°; N6-C7-C8-C9 -177°; C16-C17-C18-F19 -20° | 0.041 |
| 5 | O1-C2-O3-H22 -3°; O1-C2-C4-C5 -64°; C4-C5-N6-C7 -81°; N6-C7-C8-C9 179°; C16-C17-C18-F19 25° | 0.076 |